Reaction enthalpies from bond strengths (calculated, gas phase, 298.15 K, bond dissociation enthalpies in kcal/mol, ±0.5 kcal/mol)

N#Cc1ccc(N)nn1 + ammonia (N) -> Nc1ccc(N)nn1 + hydrogen cyanide (C#N)
Broken: C-C in N#Cc1ccc(N)nn1 128.0, N-H in ammonia (N) 107.2
Formed: C-N in Nc1ccc(N)nn1 104.5, C-H in hydrogen cyanide (C#N) 126.3
ΔH = 235.2 - 230.8 = 4.4 kcal/mol

NCc1ccc(N)nn1 + hydrogen ([H][H]) -> Nc1cccnn1 + methylamine (CN)
Broken: C-C in NCc1ccc(N)nn1 94.3, H-H in hydrogen ([H][H]) 104.1
Formed: C-H in Nc1cccnn1 109.5, C-H in methylamine (CN) 92.7
ΔH = 198.4 - 202.2 = -3.8 kcal/mol

Nc1ccc(C=O)nn1 + chlorine (ClCl) -> hydrogen chloride (Cl) + Nc1cc(Cl)c(C=O)nn1
Broken: H-C in Nc1ccc(C=O)nn1 113.7, Cl-Cl in chlorine (ClCl) 57.8
Formed: H-Cl in hydrogen chloride (Cl) 103.0, C-Cl in Nc1cc(Cl)c(C=O)nn1 93.0
ΔH = 171.5 - 196.0 = -24.5 kcal/mol

Nc1ccc(CO)nn1 + chlorine (ClCl) -> hydrogen chloride (Cl) + Nc1ccc(C(O)Cl)nn1
Broken: H-C in Nc1ccc(CO)nn1 80.2, Cl-Cl in chlorine (ClCl) 57.8
Formed: H-Cl in hydrogen chloride (Cl) 103.0, C-Cl in Nc1ccc(C(O)Cl)nn1 68.7
ΔH = 138.0 - 171.7 = -33.7 kcal/mol